Computed reaction energies (isolated molecules, 298.15 K, from a machine-learned potential, ±0.9 kcal/mol)

reaction: type; ΔH (kcal/mol); Gibbs energy of reaction (kcal/mol); log10 K
- CS(=O)(=O)c1ccc2ccccc2n1 + O[N+](=O)[O-] = CS(=O)(=O)c1ccc2cc([N+](=O)[O-])ccc2n1 + O: nitration of the aromatic ring with nitric acid; -28.6; -27.2; 19.9
- CSc1ccc2ccc(Br)cc2n1 + O[N+](=O)[O-] = CSc1ccc2c([N+](=O)[O-])cc(Br)cc2n1 + O: nitration of the aromatic ring with nitric acid; -25.5; -24.0; 17.6
- CSc1ccc2ccc(C(=O)O)cc2n1 + ClCl = CSc1cc(Cl)c2ccc(C(=O)O)cc2n1 + Cl: chlorination of the aromatic ring; -28.8; -28.3; 20.7
- CSc1ccc2ccc(C(=O)O)nc2c1 + CN = CNC(=O)c1ccc2ccc(SC)cc2n1 + O: condensation of the acid with methylamine; -7.8; -7.5; 5.5
- CSc1ccc2ccc(C(C)(C)C)cc2n1 + ClCl = CC(C)(C)c1ccc2ccc(SCCl)nc2c1 + Cl: chlorination of a saturated carbon; -26.0; -24.9; 18.3
- CSc1ccc2ccc(C(C)(C)C)nc2c1 + C = CC + CSc1ccc2ccc(C(C)C)nc2c1: exchange of groups with methane; 4.0; 2.3; -1.7
- CSc1ccc2ccc(C(C)=O)cc2n1 + O = CSc1ccc2ccc(C(C)(O)O)cc2n1: hydration of the carbonyl group; -2.8; 9.1; -6.6
- CSc1ccc2ccc(C(F)(F)F)nc2c1 + C = CSc1ccc2ccc(C)nc2c1 + FC(F)F: exchange of groups with methane; 1.9; -0.7; 0.5